A distorted molecule, calculated positions (Å) and forces (eV/Å, ±0.009). Atoms in the order of the SMILES, hydrogens last

C[C@H](CC=O)Cc1ccco1

Energy above the relaxed shape: 9.165 eV

Positions:
C1 -1.785 1.664 -0.452
C2 -0.636 0.999 -0.471
C3 -1.005 -0.429 -1.261
C4 -1.113 -0.049 -2.604
O5 -0.801 0.807 -3.292
C6 -0.328 0.577 1.073
C7 0.880 -0.382 1.259
C8 1.095 -1.465 1.699
C9 2.671 -1.904 1.425
C10 3.146 -0.653 0.845
O11 2.060 0.172 0.685
H12 -2.758 1.416 0.138
H13 -1.645 2.818 0.278
H14 -2.045 2.144 -1.407
H15 0.061 1.388 -0.870
H16 -2.029 -0.829 -0.734
H17 -0.170 -1.231 -0.954
H18 -1.444 -1.059 -3.107
H19 -0.240 1.453 1.721
H20 -1.141 -0.032 1.516
H21 0.522 -2.282 2.142
H22 2.965 -2.783 1.617
H23 3.894 -0.458 0.577

Forces:
C1 -7.680 9.484 2.528
C2 -4.301 -12.505 7.948
C3 1.011 1.109 7.183
C4 -2.081 -9.053 -1.649
O5 1.680 5.677 -2.337
C6 1.026 -1.515 -0.453
C7 -1.298 12.550 -5.559
C8 5.371 -14.047 4.218
C9 -5.024 11.627 -2.283
C10 -21.967 -9.813 8.661
O11 0.762 0.798 0.160
H12 1.900 -0.726 -1.312
H13 -0.025 -2.803 -1.960
H14 -0.302 -0.427 0.187
H15 9.214 5.139 -5.141
H16 2.364 0.903 -1.741
H17 -1.760 1.594 -1.422
H18 -0.296 1.035 -0.301
H19 0.244 0.052 -0.293
H20 -0.127 0.533 -0.634
H21 -0.315 0.893 -0.123
H22 2.783 -6.118 1.414
H23 18.823 5.613 -7.092

Bond to hydrogen, length, relaxed length, force on H away from its neighbour:
C1–H12 1.165 1.093 -2.097
C1–H13 1.373 1.090 -3.401
C1–H14 1.100 1.087 -0.277
C2–H15 0.892 1.091 11.736
C3–H16 1.219 1.096 -3.034
C3–H17 1.198 1.096 -2.659
C4–H18 1.176 1.104 -0.677
C6–H19 1.093 1.094 -0.112
C6–H20 1.108 1.093 -0.453
C8–H21 1.092 1.076 -0.553
C9–H22 0.947 1.075 6.833
C10–H23 0.818 1.074 20.870